**Enthalpies of homolysis of CC(=O)OCC=CS, computed (gas phase, 298.15 K, from a machine-learned potential, ±1.9 kJ/mol)**

bond: radicals formed; enthalpy of homolysis (kJ/mol)
- C-O: CC([O])=O + [CH2]C=CS; 299
- S-H: CC(=O)OCC=C[S] + [H]; 340
- C-H: CC(=O)O[CH]C=CS + [H]; 344
- C-S: [CH]=CCOC(C)=O + [SH]; 366
- C-C: [CH3] + O=[C]OCC=CS; 395
- C-H: [CH2]C(=O)OCC=CS + [H]; 413
- C-C: [CH2]OC(C)=O + [CH]=CS; 421
- C-O: C[C]=O + [O]CC=CS; 422
- C-H: CC(=O)OCC=[C]S + [H]; 439
- C-H: CC(=O)OC[C]=CS + [H]; 455